**Electron affinities of radicals (calculated, isolated molecules, 298.15 K, from a machine-learned potential, ±0.019 eV)**

radical: anion; electron affinity (eV)
C#CC[N]C(N)=O: C#CC[N-]C(N)=O; 2.692
C#CCNC([NH])=O: C#CCNC([NH-])=O; 2.759
[C]#CCNC(N)=O: [C-]#CCNC(N)=O; 3.547